**Computed conformers (isolated molecules, atoms numbered as in the SMILES, hydrogens last, ±0.004 eV)**

**COC(=O)[C@@H](O)/C=C\C(=O)C(C)=O**

conformer,shape,energy above the lowest (eV)
1,C1-O2-C3-O4 2°; O2-C3-C5-O6 -175°; C3-C5-O6-H18 -8°; C3-C5-C7-C8 96°; C7-C8-C9-O10 -8°; hydrogen bond O6-H···O4 2.02 Å,0.000
2,C1-O2-C3-O4 -1°; O2-C3-C5-O6 174°; C3-C5-O6-H18 11°; C3-C5-C7-C8 -144°; C7-C8-C9-O10 141°; hydrogen bond O6-H···O4 2.03 Å,0.031
3,C1-O2-C3-O4 0°; O2-C3-C5-O6 60°; C3-C5-O6-H18 -57°; C3-C5-C7-C8 70°; C7-C8-C9-O10 0°,0.081
4,C1-O2-C3-O4 -1°; O2-C3-C5-O6 166°; C3-C5-O6-H18 55°; C3-C5-C7-C8 -89°; C7-C8-C9-O10 7°; hydrogen bond O6-H···O10 1.87 Å,0.081

**C/C(O)=C/C(=O)Cc1ccc(F)cc1**

conformer,shape,energy above the lowest (eV)
1,C1-C2-O3-H18 -180°; C2-C4-C5-O6 1°; C4-C5-C7-C8 79°; C5-C7-C8-C9 63°; hydrogen bond O3-H···O6 1.65 Å,0.000
2,C1-C2-O3-H18 -180°; C2-C4-C5-O6 1°; C4-C5-C7-C8 78°; C5-C7-C8-C9 68°; hydrogen bond O3-H···O6 1.66 Å,0.001
3,C1-C2-O3-H18 180°; C2-C4-C5-O6 -1°; C4-C5-C7-C8 62°; C5-C7-C8-C9 63°; hydrogen bond O3-H···O6 1.65 Å,0.003
4,C1-C2-O3-H18 -180°; C2-C4-C5-O6 -1°; C4-C5-C7-C8 43°; C5-C7-C8-C9 -107°; hydrogen bond O3-H···O6 1.65 Å,0.008
5,C1-C2-O3-H18 180°; C2-C4-C5-O6 0°; C4-C5-C7-C8 178°; C5-C7-C8-C9 88°; hydrogen bond O3-H···O6 1.66 Å,0.042

**CCO[C@@]12CCCC[C@@H]1NOC2**

conformer,shape,energy above the lowest (eV)
1,C1-C2-O3-C4 69°; C2-O3-C4-C5 40°; O3 on C4 equatorial; C12 on C4 axial; N10 on C9 equatorial,0.000
2,C1-C2-O3-C4 166°; C2-O3-C4-C5 171°,0.026
3,C1-C2-O3-C4 -166°; C2-O3-C4-C5 -55°,0.040
4,C1-C2-O3-C4 -170°; C2-O3-C4-C5 -178°; O3 on C4 equatorial; C12 on C4 axial; N10 on C9 equatorial,0.055
5,C1-C2-O3-C4 -159°; C2-O3-C4-C5 178°,0.111

**CO[C@@H]1CC[C@H](C(F)F)C[C@@H]([N+](=O)[O-])C1**

conformer,shape,energy above the lowest (eV)
1,C1-O2-C3-C4 -67°; C5-C6-C7-F8 59°; C10-C11-N12-O13 35°,0.000
2,C1-O2-C3-C4 -169°; C5-C6-C7-F8 61°; C10-C11-N12-O13 -142°,0.039
3,C1-O2-C3-C4 -76°; C5-C6-C7-F8 62°; C10-C11-N12-O13 83°,0.060
4,C1-O2-C3-C4 -160°; C5-C6-C7-F8 179°; C10-C11-N12-O13 59°,0.065
5,C1-O2-C3-C4 -64°; C5-C6-C7-F8 53°; C10-C11-N12-O13 54°,0.066

**CO[C@@H]1CC[C@H](C(F)F)C[C@H]([N+](=O)[O-])C1**

conformer,shape,energy above the lowest (eV)
1,C1-O2-C3-C4 -81°; C5-C6-C7-F8 178°; C10-C11-N12-O13 -59°,0.000
2,C1-O2-C3-C4 -68°; C5-C6-C7-F8 -66°; C10-C11-N12-O13 9°,0.006
3,C1-O2-C3-C4 -79°; C5-C6-C7-F8 -57°; C10-C11-N12-O13 139°,0.018
4,C1-O2-C3-C4 -167°; C5-C6-C7-F8 178°; C10-C11-N12-O13 132°,0.029

**C=CC/C=C/N[C@@H](C=C)[Si](C)(C)C**

conformer,shape,energy above the lowest (eV)
1,C1-C2-C3-C4 -8°; C2-C3-C4-C5 115°; C4-C5-N6-C7 12°; C5-N6-C7-C8 68°; N6-C7-C8-C9 14°,0.000
2,C1-C2-C3-C4 119°; C2-C3-C4-C5 120°; C4-C5-N6-C7 12°; C5-N6-C7-C8 69°; N6-C7-C8-C9 14°,0.019
3,C1-C2-C3-C4 123°; C2-C3-C4-C5 -114°; C4-C5-N6-C7 10°; C5-N6-C7-C8 70°; N6-C7-C8-C9 13°,0.049
4,C1-C2-C3-C4 -9°; C2-C3-C4-C5 112°; C4-C5-N6-C7 -153°; C5-N6-C7-C8 67°; N6-C7-C8-C9 12°,0.049
5,C1-C2-C3-C4 119°; C2-C3-C4-C5 120°; C4-C5-N6-C7 14°; C5-N6-C7-C8 64°; N6-C7-C8-C9 -140°,0.052